Geometry and vibrations (computed, isolated molecules, Å, at the energy minimum)

C=CCCC=S, C5H8S:

Vibrational wavenumbers, cm⁻¹: 52, 82, 102, 226, 329, 408, 434, 646, 780, 818, 909, 941, 955, 1015, 1033, 1042, 1127, 1170, 1228, 1260, 1309, 1325, 1358, 1406, 1459, 1480, 1498, 1696, 3022, 3028, 3079, 3083, 3115, 3141, 3149, 3238
Zero-point energy: 72.8 kcal/mol
Entropy at 298.15 K (vibrations below 60 cm^-1 counted as 60): 359.6 J/(mol K)
Rotational constants (GHz): 10.726, 1.010, 0.972

14
C5H8S
C 1.581 -1.520 1.172
C 0.335 -1.142 0.899
C -0.058 0.246 0.504
C -0.640 0.282 -0.918
C -1.127 1.650 -1.262
S -0.516 2.607 -2.410
H 1.814 -2.540 1.440
H 2.401 -0.815 1.135
H -0.464 -1.875 0.939
H 0.808 0.907 0.555
H -0.805 0.633 1.203
H -1.486 -0.411 -0.969
H 0.109 -0.037 -1.640
H -1.951 2.016 -0.649

CC#CC(=S)Cc1ccc(OC)cc1, C12H12OS:

Vibrational wavenumbers, cm⁻¹: 17, 18, 32, 46, 77, 100, 134, 181, 208, 259, 277, 288, 345, 366, 372, 422, 431, 506, 521, 528, 585, 646, 667, 732, 772, 825, 838, 852, 891, 951, 973, 995, 1032, 1049, 1056, 1082, 1123, 1149, 1183, 1195, 1196, 1213, 1228, 1288, 1298, 1333, 1336, 1358, 1416, 1455, 1477, 1480, 1485, 1489, 1506, 1518, 1554, 1630, 1662, 2274, 3022, 3049, 3050, 3090, 3122, 3123, 3130, 3158, 3174, 3178, 3205, 3220
Zero-point energy: 129.3 kcal/mol
Entropy at 298.15 K (vibrations below 60 cm^-1 counted as 60): 511.6 J/(mol K)
Rotational constants (GHz): 0.916, 0.324, 0.269

26
C12H12OS
C 0.414 2.640 -3.531
C 0.390 2.711 -2.077
C 0.351 2.781 -0.869
C 0.337 2.816 0.552
S -0.609 3.860 1.375
C 1.226 1.800 1.236
C 0.715 0.402 0.991
C 1.234 -0.392 -0.034
C 0.729 -1.656 -0.282
C -0.317 -2.155 0.495
O -0.748 -3.404 0.174
C -1.814 -3.929 0.941
C -0.847 -1.379 1.521
C -0.327 -0.107 1.756
H 0.447 1.603 -3.862
H -0.468 3.114 -3.956
H 1.296 3.148 -3.918
H 2.236 1.898 0.835
H 1.245 2.027 2.300
H 2.043 -0.012 -0.644
H 1.131 -2.277 -1.070
H -1.536 -4.023 1.992
H -2.705 -3.306 0.856
H -2.020 -4.913 0.532
H -1.653 -1.743 2.139
H -0.748 0.497 2.550

CC#CCC(=S)C(C)(C)C, C9H14S:

Vibrational wavenumbers, cm⁻¹: 16, 42, 55, 72, 194, 206, 236, 240, 279, 289, 314, 330, 350, 373, 378, 411, 424, 490, 590, 686, 778, 840, 917, 950, 956, 970, 1047, 1048, 1056, 1057, 1089, 1161, 1184, 1227, 1237, 1272, 1302, 1347, 1392, 1401, 1420, 1428, 1471, 1483, 1491, 1493, 1494, 1498, 1506, 1515, 1530, 2318, 3032, 3033, 3038, 3043, 3047, 3105, 3110, 3112, 3114, 3119, 3125, 3125, 3131, 3141
Zero-point energy: 128.8 kcal/mol
Entropy at 298.15 K (vibrations below 60 cm^-1 counted as 60): 463.4 J/(mol K)
Rotational constants (GHz): 1.544, 0.734, 0.607

24
C9H14S
C -3.080 -2.092 -1.035
C -1.642 -1.844 -0.979
C -0.457 -1.629 -0.924
C 0.982 -1.377 -0.824
C 1.347 -0.565 0.408
S 2.227 -1.266 1.580
C 0.836 0.873 0.510
C 0.499 1.460 -0.863
C 1.872 1.773 1.184
C -0.434 0.851 1.377
H -3.446 -2.015 -2.057
H -3.617 -1.367 -0.426
H -3.315 -3.088 -0.663
H 1.518 -2.322 -0.779
H 1.315 -0.842 -1.717
H -0.282 0.897 -1.370
H 1.381 1.497 -1.505
H 0.144 2.482 -0.732
H 1.474 2.786 1.250
H 2.107 1.421 2.185
H 2.797 1.803 0.607
H -0.818 1.868 1.471
H -0.202 0.470 2.371
H -1.205 0.225 0.931